Tautomeric equilibria, calculated (gas phase, 298.15 K, ±1.5 kJ/mol)

| tautomer A | tautomer B | ΔH (A to B) (kJ/mol) | ΔG (A to B) (kJ/mol) |
| --- | --- | --- | --- |
| OCCc1nccnn1 | OCC=C1N=NC=CN1 | 99 | 98 |
| OCCc1nccnn1 | OCC=C1N=CC=NN1 | 65 | 64 |
| OCCc1nccs1 | OCC=C1NC=CS1 | 90 | 88 |
| OCCc1ncn[nH]1 | OCC=C1NC=NN1 | 115 | 113 |
| OCCc1ncn[nH]1 | OCCc1nnc[nH]1 | 23 | 23 |
| OCCc1ncn[nH]1 | OCC=C1N=CNN1 | 146 | 146 |
| OCCc1ncn[nH]1 | OCCc1nc[nH]n1 | 2 | 2 |
| OCCc1ncncn1 | OCC=C1N=CN=CN1 | 72 | 71 |
| OCCc1nnn[nH]1 | OCCc1nn[nH]n1 | -1 | 1 |
| OCCc1noc(O)n1 | O=c1[nH]c(CCO)no1 | -38 | -40 |
| OCCc1noc(O)n1 | O=c1nc(CCO)[nH]o1 | 12 | 11 |
| OCCc1noc(O)n1 | OCC=C1N=C(O)ON1 | 120 | 118 |
| OCCc1noc(O)n1 | O=C1NC(=CCO)NO1 | 59 | 56 |
| OCCn1ccnc1O | O=c1[nH]ccn1CCO | -46 | -43 |
| OCSc1nc(O)no1 | O=c1nc(SCO)o[nH]1 | 11 | 11 |
| OCc1cc(O)c[nH]1 | OCC1=NC=C(O)C1 | 39 | 42 |
| OCc1cc(O)c[nH]1 | OCC1=NCC(O)=C1 | 19 | 23 |
| OCc1cc(O)c[nH]1 | O=C1C=C(CO)NC1 | -6 | -3 |
| OCc1cc(O)c[nH]1 | O=C1CN=C(CO)C1 | -6 | -3 |
| OCc1n[nH]nc1S | OCc1n[nH][nH]c1=S | 57 | 60 |
| OCc1n[nH]nc1S | OCc1nn[nH]c1S | 16 | 14 |
| OCc1n[nH]nc1S | OCC1N=NN=C1S | 93 | 93 |
| OCc1n[nH]nc1S | OCC1NN=NC1=S | 98 | 98 |
| OCc1nc[nH]n1 | OCc1ncn[nH]1 | -2 | -3 |
| OCc1nc[nH]n1 | OCc1nnc[nH]1 | 22 | 22 |
| ON=C(O)C1CNCO1 | O=C(NO)C1CNCO1 | -22 | -21 |
| ON=C(O)C1CNCO1 | O=NC(O)C1CNCO1 | 89 | 91 |
| ON=C(O)C1CNCO1 | ONC(O)=C1CNCO1 | 80 | 78 |